Acidities (calculated, isolated molecules, 298.15 K, ±2 kJ/mol):

**O=C(CO)C(O)CCl**

ion formed          atom  deprotonation enthalpy (kJ/mol)
O=C([CH-]O)C(O)CCl  C     1442.0
O=C(CO)C([O-])CCl   O     1447.7
O=C(C[O-])C(O)CCl   O     1483.5

**N#COCc1nn[nH]n1**

ion formed       atom  deprotonation enthalpy (kJ/mol)
N#COCc1nn[n-]n1  N     1327.6

**O=S(=O)(NC(F)F)c1ccco1**

ion formed                 atom  deprotonation enthalpy (kJ/mol)
O=S(=O)([N-]C(F)F)c1ccco1  N     1361.8